## Conformers, computed (gas phase, atoms numbered as in the SMILES, hydrogens last, ±0.004 eV)

### CC#C/N=C\C=C\N

conformer	shape	energy above the lowest (eV)
1	N4-C5-C6-C7 -179°; C6-C7-N8-H15 -15°	0.000
2	N4-C5-C6-C7 179°; C6-C7-N8-H15 160°	0.000
3	N4-C5-C6-C7 0°; C6-C7-N8-H15 14°	0.111

### CC#C/N=C/C=C/c1ccc(C)cc1

conformer	shape	energy above the lowest (eV)
1	N4-C5-C6-C7 180°; C6-C7-C8-C9 180°	0.000
2	N4-C5-C6-C7 0°; C6-C7-C8-C9 -3°	0.115